Computed geometry (isolated molecules, Å, at the energy minimum)

26
C14H9NO2
C 1.013 -3.242 -1.330
C 0.359 -0.812 -0.101
C 1.461 -2.965 -0.046
H 2.058 -3.694 0.483
C 0.948 1.145 1.337
C -0.635 2.878 1.749
C -0.090 -1.095 -1.391
C 0.231 -2.304 -2.011
H -2.565 2.682 0.855
H 1.471 -1.564 1.576
O -2.117 4.573 2.238
C -0.237 -2.577 -3.336
N -0.979 4.153 2.389
C 0.632 2.352 1.942
C 1.138 -1.761 0.567
C -1.589 2.240 0.972
O -0.108 4.716 3.034
H 1.261 -4.176 -1.812
C -0.638 -2.811 -4.450
C 0.012 0.472 0.545
H 1.347 2.888 2.546
H -1.995 0.515 -0.220
H 1.939 0.733 1.459
H -0.989 -3.015 -5.430
H -0.674 -0.365 -1.935
C -1.256 1.035 0.372
SMILES: C#Cc1cccc(-c2ccc([N+](=O)[O-])cc2)c1